Conformers (computed, isolated molecules, atoms numbered as in the SMILES, hydrogens last, from a machine-learned potential, ±0.1 kcal/mol)

**C=C[C@H](N/C=C\SC)C(C)C**

| conformer | shape | energy above the lowest (kcal/mol) |
| --- | --- | --- |
| 1 | C1-C2-C3-N4 2°; C2-C3-N4-C5 78°; C3-N4-C5-C6 -150°; C5-C6-S7-C8 124°; C2-C3-C9-C10 69° | 0.00 |
| 2 | C1-C2-C3-N4 -114°; C2-C3-N4-C5 66°; C3-N4-C5-C6 -155°; C5-C6-S7-C8 -78°; C2-C3-C9-C10 -178° | 0.83 |
| 3 | C1-C2-C3-N4 -116°; C2-C3-N4-C5 -67°; C3-N4-C5-C6 155°; C5-C6-S7-C8 79°; C2-C3-C9-C10 -62° | 1.89 |
| 4 | C1-C2-C3-N4 -14°; C2-C3-N4-C5 -64°; C3-N4-C5-C6 -155°; C5-C6-S7-C8 -83°; C2-C3-C9-C10 60° | 2.12 |
| 5 | C1-C2-C3-N4 16°; C2-C3-N4-C5 164°; C3-N4-C5-C6 -152°; C5-C6-S7-C8 116°; C2-C3-C9-C10 -63° | 2.54 |

**C=C[C@H](N/C=C/SC)C(F)F**

| conformer | shape | energy above the lowest (kcal/mol) |
| --- | --- | --- |
| 1 | C1-C2-C3-N4 10°; C2-C3-N4-C5 79°; C3-N4-C5-C6 -15°; C5-C6-S7-C8 116°; C2-C3-C9-F10 -180° | 0.00 |
| 2 | C1-C2-C3-N4 -126°; C2-C3-N4-C5 165°; C3-N4-C5-C6 -12°; C5-C6-S7-C8 -117°; C2-C3-C9-F10 -64° | 0.85 |
| 3 | C1-C2-C3-N4 -115°; C2-C3-N4-C5 71°; C3-N4-C5-C6 -150°; C5-C6-S7-C8 112°; C2-C3-C9-F10 61° | 0.98 |
| 4 | C1-C2-C3-N4 -4°; C2-C3-N4-C5 78°; C3-N4-C5-C6 -156°; C5-C6-S7-C8 111°; C2-C3-C9-F10 -168° | 1.63 |
| 5 | C1-C2-C3-N4 125°; C2-C3-N4-C5 162°; C3-N4-C5-C6 146°; C5-C6-S7-C8 123°; C2-C3-C9-F10 60° | 2.24 |

**C=C[C@H](N/C=C\SC)C(F)F**

| conformer | shape | energy above the lowest (kcal/mol) |
| --- | --- | --- |
| 1 | C1-C2-C3-N4 -116°; C2-C3-N4-C5 71°; C3-N4-C5-C6 -147°; C5-C6-S7-C8 121°; C2-C3-C9-F10 -57° | 0.00 |
| 2 | C1-C2-C3-N4 -118°; C2-C3-N4-C5 73°; C3-N4-C5-C6 -152°; C5-C6-S7-C8 -79°; C2-C3-C9-F10 61° | 0.14 |
| 3 | C1-C2-C3-N4 -11°; C2-C3-N4-C5 157°; C3-N4-C5-C6 154°; C5-C6-S7-C8 78°; C2-C3-C9-F10 -59° | 0.16 |
| 4 | C1-C2-C3-N4 16°; C2-C3-N4-C5 157°; C3-N4-C5-C6 -154°; C5-C6-S7-C8 -80°; C2-C3-C9-F10 -58° | 0.91 |
| 5 | C1-C2-C3-N4 -124°; C2-C3-N4-C5 155°; C3-N4-C5-C6 -150°; C5-C6-S7-C8 126°; C2-C3-C9-F10 -61° | 1.00 |

**C=C[C@H](N/C=C\SC)[C@H]1CO1**

| conformer | shape | energy above the lowest (kcal/mol) |
| --- | --- | --- |
| 1 | C1-C2-C3-N4 -129°; C2-C3-N4-C5 63°; C3-N4-C5-C6 151°; C5-C6-S7-C8 -122°; C2-C3-C9-C10 88° | 0.00 |
| 2 | C1-C2-C3-N4 -115°; C2-C3-N4-C5 67°; C3-N4-C5-C6 -154°; C5-C6-S7-C8 -78°; C2-C3-C9-C10 -21° | 0.85 |
| 3 | C1-C2-C3-N4 114°; C2-C3-N4-C5 166°; C3-N4-C5-C6 156°; C5-C6-S7-C8 81°; C2-C3-C9-C10 105° | 1.07 |
| 4 | C1-C2-C3-N4 -118°; C2-C3-N4-C5 -65°; C3-N4-C5-C6 154°; C5-C6-S7-C8 80°; C2-C3-C9-C10 -32° | 1.21 |
| 5 | C1-C2-C3-N4 9°; C2-C3-N4-C5 175°; C3-N4-C5-C6 -154°; C5-C6-S7-C8 -79°; C2-C3-C9-C10 -138° | 1.70 |

**C=C[C@H](N/C=C\SC)[C@@H]1CO1**

| conformer | shape | energy above the lowest (kcal/mol) |
| --- | --- | --- |
| 1 | C1-C2-C3-N4 -2°; C2-C3-N4-C5 78°; C3-N4-C5-C6 -153°; C5-C6-S7-C8 -78°; C2-C3-C9-C10 34° | 0.00 |
| 2 | C1-C2-C3-N4 -119°; C2-C3-N4-C5 68°; C3-N4-C5-C6 -155°; C5-C6-S7-C8 -76°; C2-C3-C9-C10 152° | 0.19 |
| 3 | C1-C2-C3-N4 -6°; C2-C3-N4-C5 142°; C3-N4-C5-C6 153°; C5-C6-S7-C8 79°; C2-C3-C9-C10 149° | 0.27 |
| 4 | C1-C2-C3-N4 -128°; C2-C3-N4-C5 61°; C3-N4-C5-C6 149°; C5-C6-S7-C8 -123°; C2-C3-C9-C10 -99° | 0.39 |
| 5 | C1-C2-C3-N4 -126°; C2-C3-N4-C5 60°; C3-N4-C5-C6 155°; C5-C6-S7-C8 76°; C2-C3-C9-C10 -100° | 0.42 |

**C=C[C@H](N/C=C/[N+](=O)[O-])C(C)=O**

| conformer | shape | energy above the lowest (kcal/mol) |
| --- | --- | --- |
| 1 | C1-C2-C3-N4 -128°; C2-C3-N4-C5 75°; C3-N4-C5-C6 -4°; C5-C6-N7-O8 180°; C2-C3-C10-C11 -69° | 0.00 |
| 2 | C1-C2-C3-N4 10°; C2-C3-N4-C5 78°; C3-N4-C5-C6 -11°; C5-C6-N7-O8 0°; C2-C3-C10-C11 -54° | 0.01 |
| 3 | C1-C2-C3-N4 -120°; C2-C3-N4-C5 61°; C3-N4-C5-C6 179°; C5-C6-N7-O8 0°; C2-C3-C10-C11 -63° | 1.97 |